## Calculated isomers (isolated molecules, 298.15 K)

### C5H5NOS (±0.016 eV)

isomer	ΔH relative to the lowest isomer listed (eV)
CC(=O)c1ccsn1	0.000
CC(=O)c1cnsc1	0.074
CC(=O)c1ccns1	0.099
C=Cc1ncc(O)s1	0.758

### C11H11NO4 (±0.011 eV)

isomer	ΔH relative to the lowest isomer listed (eV)
NC(=O)/C(O)=C/C(=O)COc1ccccc1	0.000
NC(=O)/C(O)=C\C(=O)COc1ccccc1	0.130

### C11H10N6S (±0.03 eV)

isomer	ΔH relative to the lowest isomer listed (eV)
S[C@H](Nc1ncnc2ccccc12)c1ncn[nH]1	0.000
Nc1[nH]cnc1CSc1cnc2cncnc2c1	0.345
CSc1ncn(Cc2nccc3nnccc23)n1	1.797

### C8H13O4P (±0.01 eV)

isomer	ΔH relative to the lowest isomer listed (eV)
COC(=O)COC(=O)/C=C/P(C)C	0.000
COC(=O)COC(=O)/C=C\P(C)C	0.055

### C9H17NO2 (±0.01 eV)

isomer	ΔH relative to the lowest isomer listed (eV)
CCO[C@]12C[C@H]1CCO[C@H]2CN	0.000
CCO[C@]12C[C@H]1CCO[C@@H]2CN	0.114

### C9H10F3NO2S (±0.011 eV)

isomer	ΔH relative to the lowest isomer listed (eV)
CO/C(Cc1cccs1)=N/COC(F)(F)F	0.000
CO/C(Cc1cccs1)=N\COC(F)(F)F	0.139